Geometry and vibrations (computed, gas phase, Å, at the energy minimum)

O=C(O)N1C[C@@H]1[SiH3], C3H7NO2Si

14
C3H7NO2Si
H 1.2870 -0.4315 -1.1840
C 1.3291 -0.7262 -0.1435
H 2.2156 -1.2648 0.1567
C 0.3417 1.4555 0.4420
C 0.0266 -0.9771 0.5662
N 0.8219 0.2189 0.8301
H 0.9271 3.0723 -0.2547
H 0.0757 -1.6811 1.3893
O -0.7902 1.8416 0.5986
Si -1.5881 -0.9124 -0.3816
H -1.8309 -2.2900 -0.8595
H -2.7157 -0.4937 0.4624
H -1.4252 -0.0248 -1.5469
O 1.3254 2.2133 -0.0750

Vibrational wavenumbers, cm⁻¹: 64, 126, 200, 228, 271, 310, 505, 559, 574, 634, 668, 725, 770, 814, 936, 950, 959, 973, 984, 1018, 1099, 1136, 1176, 1193, 1298, 1335, 1444, 1520, 1794, 2244, 2265, 2292, 3128, 3136, 3226, 3801
Zero-point energy: 63.4 kcal/mol
Entropy at 298.15 K (vibrations below 60 cm^-1 counted as 60): 362.2 J/(mol K)
Rotational constants (GHz): 3.630, 1.767, 1.355

CS(=O)(=O)[C@@H]1CCC[C@H](C2CC2)O1, C9H16O3S

29
C9H16O3S
H -2.2130 -2.6407 -0.6094
H 1.8837 -0.3392 -1.8890
H 1.4668 1.3542 3.9039
H -0.5460 -2.3795 1.2008
S 0.1130 -0.2253 2.9093
C -0.6966 -1.2947 -1.3660
C 1.0165 1.2889 2.9160
H 0.3272 2.1136 2.7572
H -1.3665 0.5548 1.2653
H 0.0836 -2.0588 -1.3348
H -0.8288 0.8316 -1.0752
C -1.2920 -1.5999 1.0402
O -0.9784 -0.1209 3.8360
H -1.0690 -1.2407 -2.3898
C -1.8137 -1.6506 -0.3922
H 0.9223 2.5571 -1.4159
H -2.0926 -1.7370 1.7663
H -0.1995 1.4255 -3.3481
C 0.8250 1.1555 -3.1365
C 1.4992 1.8377 -1.9787
C -0.6251 -0.2558 1.2690
H -2.6375 -0.9405 -0.5072
H 2.5506 2.0629 -2.0641
O 0.4059 0.0079 0.3530
O 1.0459 -1.3065 3.0199
C 1.0937 0.3994 -1.8668
H 1.7741 1.2461 2.1405
H 1.4192 0.9158 -4.0044
C -0.0679 0.0393 -0.9996

Vibrational wavenumbers, cm⁻¹: 45, 58, 89, 113, 130, 180, 190, 237, 254, 268, 288, 322, 348, 405, 440, 474, 504, 522, 546, 557, 766, 778, 799, 834, 848, 871, 887, 924, 939, 958, 971, 975, 990, 1007, 1052, 1067, 1077, 1104, 1131, 1139, 1148, 1168, 1181, 1202, 1219, 1226, 1247, 1283, 1295, 1313, 1335, 1347, 1372, 1376, 1379, 1391, 1400, 1456, 1458, 1465, 1476, 1481, 1491, 1504, 1522, 2953, 2990, 3028, 3040, 3058, 3064, 3090, 3096, 3117, 3144, 3149, 3168, 3171, 3187, 3231, 3244
Zero-point energy: 155.2 kcal/mol
Entropy at 298.15 K (vibrations below 60 cm^-1 counted as 60): 476.6 J/(mol K)
Rotational constants (GHz): 1.227, 0.458, 0.369

C[Si](C)(C)NC(=S)NCC#N, C6H13N3SSi

24
C6H13N3SSi
H -2.5991 0.8200 0.4979
H 2.5476 0.9606 -0.9590
N -4.6457 2.9108 1.7709
C 2.1693 0.1889 -1.6259
C 0.3666 -2.2532 -1.9130
Si 1.0408 -0.9792 -0.7294
H 1.1799 -2.8516 -2.3254
H 2.2498 -1.0911 1.4187
H 1.1896 -2.4891 1.2129
H -1.5037 3.2471 1.6057
H 2.7194 -2.4094 0.3368
H -1.3132 -0.4771 -0.6254
H 1.6497 0.6735 -2.4531
C -3.5144 2.6796 1.8106
C -2.0863 2.3595 1.8490
N -1.8146 1.3100 0.8918
N -0.4463 -0.1649 -0.2113
C 1.8771 -1.8166 0.6989
H -1.8072 2.0585 2.8597
S 0.7561 1.5504 1.4298
H -0.1548 -1.7895 -2.7519
C -0.5544 0.8614 0.6678
H 3.0178 -0.3607 -2.0380
H -0.3239 -2.9379 -1.4182

Vibrational wavenumbers, cm⁻¹: 25, 44, 64, 80, 104, 127, 129, 138, 163, 188, 196, 210, 219, 228, 246, 280, 352, 361, 500, 517, 606, 628, 655, 684, 697, 706, 706, 780, 780, 843, 869, 873, 901, 955, 1008, 1160, 1248, 1265, 1289, 1290, 1297, 1325, 1379, 1451, 1462, 1463, 1464, 1472, 1481, 1492, 1506, 1555, 2306, 3028, 3032, 3033, 3058, 3101, 3109, 3111, 3111, 3114, 3140, 3141, 3557, 3624
Zero-point energy: 118.5 kcal/mol
Entropy at 298.15 K (vibrations below 60 cm^-1 counted as 60): 528.8 J/(mol K)
Rotational constants (GHz): 1.621, 0.379, 0.342

C#C[C@@H]1CCC[C@H](SC)N1, C8H13NS

23
C8H13NS
H -1.0551 -3.9477 1.7029
H 1.8035 0.3653 -0.3686
C -1.3264 0.0116 -1.2938
H 0.0858 -2.5964 1.8939
C 1.6363 1.5539 1.3366
H -0.5531 0.1966 1.3400
H -2.1463 0.4649 -0.7292
H -0.9744 1.7951 -2.4615
H -1.7665 -0.5702 -2.1043
C 1.0150 0.8587 0.2092
N 0.1411 -0.2048 0.7168
H -0.4447 2.3943 -0.1140
C 2.1086 2.1615 2.2640
H 1.0004 2.5742 -1.1024
C -0.4079 1.0995 -1.8424
H 2.5340 2.6841 3.0841
C 0.2884 1.8463 -0.7115
C -0.5428 -0.9076 -0.3622
H 0.1879 -3.6647 0.4715
S -1.6702 -2.1380 0.3210
C -0.4833 -3.1847 1.1806
H 0.3449 0.6400 -2.4895
H 0.2248 -1.4319 -0.9412

Vibrational wavenumbers, cm⁻¹: 74, 101, 114, 122, 141, 193, 252, 299, 313, 363, 405, 452, 510, 523, 545, 645, 664, 739, 766, 817, 867, 877, 906, 957, 964, 983, 986, 1050, 1075, 1122, 1138, 1151, 1160, 1214, 1259, 1294, 1316, 1328, 1351, 1368, 1379, 1382, 1389, 1469, 1471, 1489, 1490, 1496, 1501, 2177, 3012, 3017, 3024, 3030, 3036, 3050, 3085, 3089, 3093, 3139, 3158, 3463, 3484
Zero-point energy: 123.4 kcal/mol
Entropy at 298.15 K (vibrations below 60 cm^-1 counted as 60): 428.3 J/(mol K)
Rotational constants (GHz): 1.695, 0.765, 0.560

CC(C)(C)[C@@H]1CC[C@@](F)([C@@](C)(O)[C@@H]2CCNC2)S1, C14H26FNOS

44
C14H26FNOS
H 1.8094 -2.4554 -2.8180
H 0.2956 1.0248 -2.2864
H 2.1054 0.0826 -0.4167
C 2.6988 -3.0826 1.6695
O 2.1437 -0.4676 -1.2081
H 3.3582 -4.7464 0.6475
F -1.3220 -1.3676 -0.7517
C 0.9011 -1.9082 -2.5794
H -2.6366 0.9255 1.8513
H -0.0641 2.6782 -0.2864
H -1.4817 3.6919 2.9239
H 0.2420 -3.0112 -0.1164
C -2.2659 4.0241 0.3673
C -0.9078 3.0832 2.2245
C 1.1886 -2.4745 -0.1601
H 0.7457 -2.1438 1.9526
H -1.7633 2.3754 -1.9681
H 2.5928 -3.4544 2.6868
C -1.5613 1.5343 -1.3052
C -0.6172 0.5329 -1.9474
H 0.0506 -2.5846 -2.6466
H 1.9865 -1.0676 1.3419
C 2.2700 -3.4829 -0.5594
S -0.0993 0.4885 0.6611
H -0.0231 3.6498 1.9282
C 1.0165 -1.3285 -1.1747
C -2.9562 1.8894 1.4573
H -2.5068 1.0441 -1.0732
H -1.0717 0.0140 -2.7893
H -2.8414 4.5993 1.0930
H 0.7912 -1.1154 -3.3145
C -0.2486 -0.4805 -0.8734
H 3.6797 -2.5985 1.5810
H -3.4955 2.4189 2.2435
H 1.9322 -4.1923 -1.3124
H 3.1478 -2.9442 -0.9451
H -0.5788 2.1869 2.7521
C -1.7630 2.7290 1.0077
H -3.6556 1.7112 0.6412
H -2.9119 3.8231 -0.4871
N 2.5330 -4.1650 0.7020
C 1.5993 -2.0820 1.2811
C -0.8831 2.0022 -0.0242
H -1.4331 4.6440 0.0301

Vibrational wavenumbers, cm⁻¹: 31, 40, 61, 73, 81, 108, 157, 176, 218, 220, 223, 245, 257, 265, 267, 273, 302, 310, 323, 336, 341, 371, 378, 394, 410, 431, 439, 475, 501, 521, 528, 575, 627, 629, 698, 711, 779, 785, 837, 870, 888, 916, 936, 952, 953, 958, 959, 962, 989, 998, 1010, 1022, 1024, 1033, 1040, 1059, 1076, 1092, 1102, 1120, 1151, 1162, 1172, 1203, 1208, 1221, 1242, 1247, 1255, 1267, 1268, 1288, 1299, 1301, 1323, 1337, 1348, 1358, 1364, 1382, 1387, 1401, 1405, 1406, 1419, 1431, 1443, 1483, 1487, 1491, 1493, 1495, 1496, 1498, 1511, 1514, 1515, 1522, 1525, 1534, 2961, 2971, 3022, 3023, 3027, 3036, 3059, 3060, 3061, 3076, 3086, 3093, 3099, 3102, 3102, 3105, 3105, 3112, 3114, 3121, 3125, 3127, 3145, 3148, 3538, 3747
Zero-point energy: 245.0 kcal/mol
Entropy at 298.15 K (vibrations below 60 cm^-1 counted as 60): 586.8 J/(mol K)
Rotational constants (GHz): 0.782, 0.223, 0.198